Computed conformers (isolated molecules, atoms numbered as in the SMILES, hydrogens last, ±0.4 kJ/mol)

CNc1c(NN)c(F)nn1C(C)(F)F:

conformer,shape,ΔE (kJ/mol)
1,C1-N2-C3-C4 -47°; C3-C4-N5-N6 -79°; C4-N5-N6-H20 -33°; N9-N10-C11-C12 -9°,0.0
2,C1-N2-C3-C4 124°; C3-C4-N5-N6 55°; C4-N5-N6-H20 -164°; N9-N10-C11-C12 20°,10.7
3,C1-N2-C3-C4 99°; C3-C4-N5-N6 55°; C4-N5-N6-H20 82°; N9-N10-C11-C12 93°,18.1
4,C1-N2-C3-C4 101°; C3-C4-N5-N6 -71°; C4-N5-N6-H20 161°; N9-N10-C11-C12 86°,20.7

C1CSC[C@@H](SC[C@@]23CCNC[C@H]2CCCS3)C1:

conformer,shape,ΔE (kJ/mol)
1,C4-C5-S6-C7 -58°; C5-S6-C7-C8 -158°; S6-C7-C8-C9 68°,0.0
2,C4-C5-S6-C7 178°; C5-S6-C7-C8 76°; S6-C7-C8-C9 35°,0.3
3,C4-C5-S6-C7 -66°; C5-S6-C7-C8 -60°; S6-C7-C8-C9 94°,3.1
4,C4-C5-S6-C7 -161°; C5-S6-C7-C8 -150°; S6-C7-C8-C9 67°,4.8
5,C4-C5-S6-C7 39°; C5-S6-C7-C8 85°; S6-C7-C8-C9 33°,6.8

C=CC/C=C\[C@@H](O)CC#N:

conformer,shape,ΔE (kJ/mol)
1,C1-C2-C3-C4 114°; C2-C3-C4-C5 114°; C4-C5-C6-O7 133°; C5-C6-O7-H19 -51°; C5-C6-C8-C9 67°,0.0
2,C1-C2-C3-C4 9°; C2-C3-C4-C5 -101°; C4-C5-C6-O7 133°; C5-C6-O7-H19 -55°; C5-C6-C8-C9 67°,2.0
3,C1-C2-C3-C4 -15°; C2-C3-C4-C5 105°; C4-C5-C6-O7 114°; C5-C6-O7-H19 -47°; C5-C6-C8-C9 63°,2.7
4,C1-C2-C3-C4 -116°; C2-C3-C4-C5 -127°; C4-C5-C6-O7 139°; C5-C6-O7-H19 -52°; C5-C6-C8-C9 66°,2.8
5,C1-C2-C3-C4 123°; C2-C3-C4-C5 -95°; C4-C5-C6-O7 131°; C5-C6-O7-H19 -55°; C5-C6-C8-C9 67°,3.8

CC(=O)OCN(C)[N+](=O)[O-]:

conformer,shape,ΔE (kJ/mol)
1,C1-C2-O4-C5 -179°; C2-O4-C5-N6 -93°; O4-C5-N6-C7 72°; C5-N6-N8-O9 -23°,0.0
2,C1-C2-O4-C5 179°; C2-O4-C5-N6 -96°; O4-C5-N6-C7 70°; C5-N6-N8-O9 158°,0.0
3,C1-C2-O4-C5 -177°; C2-O4-C5-N6 -180°; O4-C5-N6-C7 65°; C5-N6-N8-O9 158°,4.1
4,C1-C2-O4-C5 -177°; C2-O4-C5-N6 84°; O4-C5-N6-C7 70°; C5-N6-N8-O9 17°,16.8

18
CC(=O)OCN(C)[N+](=O)[O-] conformer 1, 0.0 kJ/mol
C 2.107 1.349 1.395
C 0.796 1.275 0.676
O -0.223 1.816 1.014
O 0.906 0.514 -0.440
C -0.276 0.381 -1.240
N -1.043 -0.779 -0.904
C -1.794 -0.818 0.344
N -0.463 -1.991 -1.267
O 0.361 -1.973 -2.163
O -0.868 -2.979 -0.681
H 1.965 1.837 2.352
H 2.812 1.917 0.792
H 2.516 0.351 1.528
H -0.913 1.246 -1.093
H 0.070 0.297 -2.260
H -2.159 0.189 0.518
H -2.623 -1.508 0.246
H -1.170 -1.125 1.183

18
CC(=O)OCN(C)[N+](=O)[O-] conformer 2, 0.0 kJ/mol
C 0.805 -0.973 2.557
C 0.301 0.095 1.637
O -0.607 0.850 1.866
O 1.007 0.100 0.480
C 0.616 1.070 -0.502
N -0.283 0.529 -1.474
C -1.645 0.194 -1.080
N 0.296 -0.369 -2.370
O -0.465 -1.140 -2.926
O 1.496 -0.280 -2.556
H 0.322 -0.876 3.522
H 1.885 -0.900 2.656
H 0.579 -1.946 2.125
H 1.528 1.379 -0.992
H 0.112 1.896 -0.013
H -1.702 -0.788 -0.609
H -1.958 0.952 -0.371
H -2.288 0.206 -1.953

18
CC(=O)OCN(C)[N+](=O)[O-] conformer 3, 4.1 kJ/mol
C 0.623 -1.942 -2.185
C -0.413 -1.004 -1.647
O -1.492 -0.785 -2.130
O 0.011 -0.407 -0.512
C -0.966 0.452 0.100
N -0.394 1.014 1.279
C 0.740 1.916 1.125
N -0.262 0.114 2.341
O 0.569 0.396 3.185
O -1.014 -0.842 2.360
H 0.811 -2.726 -1.455
H 1.557 -1.409 -2.348
H 0.268 -2.373 -3.113
H -1.214 1.264 -0.576
H -1.853 -0.118 0.344
H 0.841 2.530 2.011
H 1.669 1.374 0.950
H 0.518 2.547 0.270

18
CC(=O)OCN(C)[N+](=O)[O-] conformer 4, 16.8 kJ/mol
C 0.659 -2.371 -1.756
C 0.952 -1.049 -1.119
O 1.468 -0.104 -1.644
O 0.545 -1.045 0.184
C 0.720 0.190 0.863
N -0.404 1.047 0.580
C -1.700 0.705 1.138
N -0.154 2.398 0.441
O 0.995 2.754 0.248
O -1.132 3.126 0.500
H 1.088 -3.173 -1.160
H 1.067 -2.383 -2.759
H -0.418 -2.522 -1.790
H 0.753 -0.076 1.919
H 1.623 0.693 0.544
H -2.492 1.058 0.488
H -1.731 -0.379 1.189
H -1.836 1.131 2.133

Nc1c(F)cccc1CN[C@@H]1C[C@@H]2CCCC[C@@H]2O1:

conformer,shape,ΔE (kJ/mol)
1,H20-N1-C2-C3 146°; C7-C8-C9-N10 -120°; C8-C9-N10-C11 67°; C9-N10-C11-C12 178°; hydrogen bond N1-H···N10 2.21 Å,0.0
2,H20-N1-C2-C3 16°; C7-C8-C9-N10 -121°; C8-C9-N10-C11 68°; C9-N10-C11-C12 180°; hydrogen bond N1-H···N10 2.20 Å,2.1
3,H20-N1-C2-C3 -147°; C7-C8-C9-N10 122°; C8-C9-N10-C11 179°; C9-N10-C11-C12 -180°; hydrogen bond N1-H···N10 2.18 Å,3.3
4,H20-N1-C2-C3 -146°; C7-C8-C9-N10 81°; C8-C9-N10-C11 63°; C9-N10-C11-C12 176°; hydrogen bond N1-H···O19 2.03 Å,6.3
5,H20-N1-C2-C3 -149°; C7-C8-C9-N10 127°; C8-C9-N10-C11 -74°; C9-N10-C11-C12 77°; hydrogen bond N1-H···N10 2.15 Å,7.3

Nc1c(F)cccc1CN[C@@H]1C[C@@H]2CCCC[C@H]2O1:

conformer,shape,ΔE (kJ/mol)
1,H20-N1-C2-C3 146°; C7-C8-C9-N10 -121°; C8-C9-N10-C11 67°; C9-N10-C11-C12 178°; C12 on C13 equatorial; O19 on C18 equatorial; hydrogen bond N1-H···N10 2.20 Å,0.0
2,H20-N1-C2-C3 -146°; C7-C8-C9-N10 122°; C8-C9-N10-C11 179°; C9-N10-C11-C12 180°; C12 on C13 equatorial; O19 on C18 equatorial; hydrogen bond N1-H···N10 2.19 Å,0.5
3,H20-N1-C2-C3 -17°; C7-C8-C9-N10 130°; C8-C9-N10-C11 -80°; C9-N10-C11-C12 75°; C12 on C13 equatorial; O19 on C18 equatorial; hydrogen bond N1-H···N10 2.13 Å,5.0
4,H20-N1-C2-C3 -147°; C7-C8-C9-N10 122°; C8-C9-N10-C11 -176°; C9-N10-C11-C12 -71°; C12 on C13 equatorial; O19 on C18 equatorial; hydrogen bond N1-H···N10 2.16 Å,9.6
5,H20-N1-C2-C3 17°; C7-C8-C9-N10 -127°; C8-C9-N10-C11 60°; C9-N10-C11-C12 34°; C12 on C13 equatorial; O19 on C18 equatorial; hydrogen bond N1-H···N10 2.14 Å,13.1